## Conformers (computed, isolated molecules, atoms numbered as in the SMILES, hydrogens last, machine-learned potential, ±0.4 kJ/mol)

### Cc1ncnc(C(=O)N[Si](C)(C)C)n1

conformer,shape,relative energy (kJ/mol)
1,N5-C6-C7-O8 -180°; C6-C7-N9-Si10 -180°; C7-N9-Si10-C11 180°; hydrogen bond N9-H···N5 2.18 Å,0.00
2,N5-C6-C7-O8 0°; C6-C7-N9-Si10 -180°; C7-N9-Si10-C11 180°,0.92
3,N5-C6-C7-O8 48°; C6-C7-N9-Si10 7°; C7-N9-Si10-C11 -88°,22.16
4,N5-C6-C7-O8 50°; C6-C7-N9-Si10 6°; C7-N9-Si10-C11 38°,22.33
5,N5-C6-C7-O8 126°; C6-C7-N9-Si10 -4°; C7-N9-Si10-C11 -39°,22.56

### CC(C)/C=C/c1cccc(C=O)c1

conformer,shape,relative energy (kJ/mol)
1,C1-C2-C4-C5 -119°; C4-C5-C6-C7 -169°; C9-C10-C11-O12 -179°,0.00
2,C1-C2-C4-C5 -118°; C4-C5-C6-C7 -12°; C9-C10-C11-O12 1°,0.60
3,C1-C2-C4-C5 -122°; C4-C5-C6-C7 -16°; C9-C10-C11-O12 0°,2.00
4,C1-C2-C4-C5 -123°; C4-C5-C6-C7 16°; C9-C10-C11-O12 0°,2.04

### O=C(Cc1cccs1)C(=O)CC(F)(F)F

conformer,shape,relative energy (kJ/mol)
1,O1-C2-C3-C4 109°; C2-C3-C4-C5 89°; O1-C2-C9-O10 148°; C2-C9-C11-C12 -85°; C9-C11-C12-F13 178°,0.00
2,O1-C2-C3-C4 104°; C2-C3-C4-C5 93°; O1-C2-C9-O10 164°; C2-C9-C11-C12 179°; C9-C11-C12-F13 180°,1.00
3,O1-C2-C3-C4 96°; C2-C3-C4-C5 91°; O1-C2-C9-O10 178°; C2-C9-C11-C12 97°; C9-C11-C12-F13 -56°,4.10
4,O1-C2-C3-C4 -3°; C2-C3-C4-C5 97°; O1-C2-C9-O10 177°; C2-C9-C11-C12 178°; C9-C11-C12-F13 -179°,5.97

### NS(=O)(=O)c1ccccc1NO

conformer,shape,relative energy (kJ/mol)
1,H13-N1-S2-O3 -54°; N1-S2-C5-C6 112°; C9-C10-N11-O12 15°; C10-N11-O12-H20 -122°; hydrogen bond N11-H···O3 2.09 Å,0.00
2,H13-N1-S2-O3 0°; N1-S2-C5-C6 108°; C9-C10-N11-O12 18°; C10-N11-O12-H20 -120°; hydrogen bond N11-H···O4 2.06 Å,6.14
3,H13-N1-S2-O3 41°; N1-S2-C5-C6 103°; C9-C10-N11-O12 -139°; C10-N11-O12-H20 -104°; hydrogen bond N1-H···O12 2.17 Å; hydrogen bond O12-H···O4 2.02 Å,9.37
4,H13-N1-S2-O3 11°; N1-S2-C5-C6 -27°; C9-C10-N11-O12 22°; C10-N11-O12-H20 -122°; hydrogen bond N11-H···O3 2.01 Å,14.97

### C=C[C@@H](O/C=C/C(=O)O)[N+](=O)[O-]

conformer,shape,relative energy (kJ/mol)
1,C1-C2-C3-O4 134°; C2-C3-O4-C5 -172°; C3-O4-C5-C6 -3°; C5-C6-C7-O8 -1°; C6-C7-O9-H19 -180°,0.00
2,C1-C2-C3-O4 6°; C2-C3-O4-C5 -166°; C3-O4-C5-C6 -175°; C5-C6-C7-O8 2°; C6-C7-O9-H19 180°,3.72
3,C1-C2-C3-O4 138°; C2-C3-O4-C5 -171°; C3-O4-C5-C6 -176°; C5-C6-C7-O8 2°; C6-C7-O9-H19 180°,5.87
4,C1-C2-C3-O4 136°; C2-C3-O4-C5 -83°; C3-O4-C5-C6 4°; C5-C6-C7-O8 1°; C6-C7-O9-H19 -180°,11.82

### N#C/C=C(/c1ccc(C#N)cc1)C1CC1

conformer,shape,relative energy (kJ/mol)
1,C3-C4-C5-C6 150°; C3-C4-C13-C14 60°,0.00
2,C3-C4-C5-C6 -35°; C3-C4-C13-C14 -94°,0.90